# Conformers of CCC(=O)OCS, calculated (gas phase, atoms numbered as in the SMILES, hydrogens last, ±0.004 eV)

conformer  shape                                                                     energy above the lowest (eV)
1          C1-C2-C3-O4 8°; C2-C3-O5-C6 -178°; C3-O5-C6-S7 77°; O5-C6-S7-H15 -79°     0.000
2          C1-C2-C3-O4 -91°; C2-C3-O5-C6 -175°; C3-O5-C6-S7 77°; O5-C6-S7-H15 -79°   0.029
3          C1-C2-C3-O4 109°; C2-C3-O5-C6 179°; C3-O5-C6-S7 78°; O5-C6-S7-H15 -79°    0.039
4          C1-C2-C3-O4 -2°; C2-C3-O5-C6 180°; C3-O5-C6-S7 175°; O5-C6-S7-H15 74°     0.102
5          C1-C2-C3-O4 -100°; C2-C3-O5-C6 -177°; C3-O5-C6-S7 174°; O5-C6-S7-H15 73°  0.136